Proton affinities (computed, gas phase, 298.15 K, ±2 kJ/mol):

NNCC(=O)O:

ion formed	atom	proton affinity (kJ/mol)
[NH3+]NCC(=O)O	N	893
N[NH2+]CC(=O)O	N	888

Nc1ccc(NCC(=O)O)cc1:

ion formed	atom	proton affinity (kJ/mol)
Nc1ccc([NH2+]CC(=O)O)cc1	N	933
[NH3+]c1ccc(NCC(=O)O)cc1	N	912

O=C(O)CNC(F)(F)F:

ion formed	atom	proton affinity (kJ/mol)
O=C(O)C[NH2+]C(F)(F)F	N	809
OC(=[OH+])CNC(F)(F)F	O	793
O=C([OH2+])CNC(F)(F)F	O	708

O=C(O)CNC1CC1:

ion formed	atom	proton affinity (kJ/mol)
O=C(O)C[NH2+]C1CC1	N	920